Distorted molecules: calculated positions (Å) and forces (kcal/mol/Å, ±0.2); atoms in the order of the SMILES, hydrogens last

**N#CCN(C=O)COC(F)(F)F**

Energy above the relaxed shape: 115.1 kcal/mol

{"atoms": ["N", "C", "C", "N", "C", "O", "C", "O", "C", "F", "F", "F", "H", "H", "H", "H", "H"],
 "positions": [[3.395, 0.056, 0.62], [2.274, 0.088, 1.054], [0.862, 0.358, 1.549], [0.067, 0.939, 0.435], [-0.647, 2.061, 0.734], [-0.631, 2.767, 1.511], [-0.155, -0.022, -0.884], [-1.116, -0.914, -0.244], [-1.089, -2.045, -1.338], [0.056, -2.643, -1.329], [-1.328, -1.497, -2.487], [-2.081, -2.815, -0.822], [0.867, 1.199, 2.281], [0.508, -0.494, 1.863], [-1.196, 2.352, -0.282], [-0.643, 0.724, -1.528], [0.711, -0.25, -1.06]],
 "forces": [[-96.5, -3.5, 36.2], [73.6, 17.9, -24.8], [62.3, 118.6, -69.3], [36.4, -67.0, -15.3], [-39.5, -258.1, -448.6], [17.7, 297.3, 391.5], [-247.8, 174.9, 184.0], [58.1, -58.9, -124.3], [-57.9, 49.5, 129.4], [5.3, -13.1, -6.3], [-10.9, -16.0, -13.7], [28.9, 3.4, -44.7], [5.7, -24.1, -1.6], [-51.8, -100.1, 47.1], [2.5, -18.2, 21.5], [5.8, -19.3, -7.4], [208.2, -83.3, -53.6]]}

**C/C(=C\c1ccc(F)cc1)C(F)F**

Energy above the relaxed shape: 28.3 kcal/mol

{"atoms": ["C", "C", "C", "C", "C", "C", "C", "F", "C", "C", "C", "F", "F", "H", "H", "H", "H", "H", "H", "H", "H", "H"],
 "positions": [[-0.924, -0.267, -2.016], [-0.801, -1.312, -0.938], [-0.289, -1.17, 0.311], [0.364, 0.109, 0.733], [1.751, 0.304, 0.519], [2.291, 1.454, 0.979], [1.512, 2.444, 1.555], [2.092, 3.636, 1.957], [0.204, 2.292, 1.785], [-0.49, 1.1, 1.345], [-1.425, -2.588, -1.252], [-0.833, -3.233, -2.26], [-2.694, -2.529, -1.495], [-1.983, -0.133, -2.229], [-0.421, -0.679, -2.918], [-0.555, 0.662, -1.599], [-0.261, -1.935, 0.997], [2.31, -0.412, 0.049], [3.358, 1.741, 0.744], [-0.421, 3.041, 2.318], [-1.474, 0.88, 1.583], [-1.336, -3.441, -0.39]],
 "forces": [[2.6, -18.7, 10.1], [3.0, 14.3, 28.1], [8.0, 55.3, -62.0], [-38.5, 6.6, 8.5], [-71.1, 19.5, 30.7], [64.9, 52.2, -14.4], [33.9, 26.9, 10.9], [-6.5, -29.7, -11.0], [-97.4, -17.7, 10.9], [126.3, 3.9, -11.5], [39.3, -105.1, 92.5], [15.3, 0.5, -42.5], [-64.5, 18.9, -24.4], [0.0, -0.5, -4.6], [-4.3, 19.4, 11.1], [9.3, 4.6, -13.6], [-3.9, -43.4, 28.9], [29.0, -38.0, -24.6], [-28.6, -13.0, 11.6], [20.7, -8.5, -11.9], [-38.7, -3.1, 5.1], [1.2, 55.5, -27.8]]}